# Conformers of CO/C=C\C=C\C1CC1, calculated (gas phase, atoms numbered as in the SMILES, hydrogens last, ±0.4 kJ/mol)

{"conformer": "1", "shape": "C1-O2-C3-C4 175°; C3-C4-C5-C6 -180°; C5-C6-C7-C8 -91°", "delta_e_kj_per_mol": 0.0}
{"conformer": "2", "shape": "C1-O2-C3-C4 180°; C3-C4-C5-C6 1°; C5-C6-C7-C8 -20°", "delta_e_kj_per_mol": 8.9}
{"conformer": "3", "shape": "C1-O2-C3-C4 176°; C3-C4-C5-C6 2°; C5-C6-C7-C8 21°", "delta_e_kj_per_mol": 8.9}
{"conformer": "4", "shape": "C1-O2-C3-C4 1°; C3-C4-C5-C6 179°; C5-C6-C7-C8 93°", "delta_e_kj_per_mol": 11.5}